## Computed electron affinities of radicals (gas phase, 298.15 K, from a machine-learned potential, ±0.5 kcal/mol)

radical                                       anion                                          electron affinity (kcal/mol)
[O]C(=O)C(F)Cl                                O=C([O-])C(F)Cl                                96.7
O=C(O)[C](F)Cl                                O=C(O)[C-](F)Cl                                45.9
CCOCC(C)c1ncnn1CCC1=NC=C[N]1                  CCOCC(C)c1ncnn1CCc1ncc[n-]1                    67.6
[CH2]C(=O)OC(C)(C)CO                          [CH2-]C(=O)OC(C)(C)CO                          50.6
CC(=O)OC(C)(C)C[O]                            CC(=O)OC(C)(C)C[O-]                            51.0
COCC(O)[CH]C(=O)O                             COCC(O)[CH-]C(=O)O                             51.2
COCC(O)CC([O])=O                              COCC(O)CC(=O)[O-]                              89.3
[CH2]C(=O)COC(=O)NCC(=O)O                     [CH2-]C(=O)COC(=O)NCC(=O)O                     59.9
CC(=O)[CH]OC(=O)NCC(=O)O                      CC(=O)[CH-]OC(=O)NCC(=O)O                      62.9
CC(=O)COC(=O)[N]CC(=O)O                       CC(=O)COC(=O)[N-]CC(=O)O                       84.8
CC(=O)COC(=O)N[CH]C(=O)O                      CC(=O)COC(=O)N[CH-]C(=O)O                      45.0
CC(=O)COC(=O)NCC([O])=O                       CC(=O)COC(=O)NCC(=O)[O-]                       97.2
[C]#CC1=CC(OC)C1                              [C-]#CC1=CC(OC)C1                              76.2
C=CCc1nccc(C[O])n1                            C=CCc1nccc(C[O-])n1                            56.8
C1CC(C2CN=N[N]2)C1                            C1CC(C2CN=N[N-]2)C1                            49.4
CSC1(S(=O)(=O)[CH]N(C)C2(CCl)CC(N)CO2)CCCCC1  CSC1(S(=O)(=O)[CH-]N(C)C2(CCl)CC(N)CO2)CCCCC1  48.4
CSC1(S(=O)(=O)CN(C)C2(CCl)CC([NH])CO2)CCCCC1  CSC1(S(=O)(=O)CN(C)C2(CCl)CC([NH-])CO2)CCCCC1  36.3